Calculated heats of reaction (isolated molecules, 298.15 K, ±0.02 to 0.06 eV):

reaction: reaction enthalpy (eV); Gibbs energy of reaction (eV)
CS(=O)(=O)OCC1CO1 + water, O ⇌ CS(=O)(=O)O + hydroxymethyloxirane, OCC1CO1: 0.099; 0.046
CS(=O)(=O)OCC1CO1 + chlorine, ClCl ⇌ O=S(=O)(CCl)OCC1CO1 + hydrogen chloride, Cl: -0.988; -0.939
CS(=O)(=O)OCC1CO1 + water, O ⇌ CS(=O)(=O)OCC(O)CO: -1.067; -0.575
CS(=O)(=O)OCC1CO1 + ammonia, N ⇌ aminomethyloxirane, NCC1CO1 + CS(=O)(=O)O: -0.006; -0.060
COC(=O)CNCN(C)C + chlorine, ClCl ⇌ CN(C)CNCC(=O)OCCl + hydrogen chloride, Cl: -1.180; -1.178
COC(=O)CNCN(C)C + methane, C ⇌ CCNCN(C)C + methyl formate, COC=O: 0.439; 0.308
COC(=O)CNCN(C)C + water, O ⇌ CN(C)CNCC(=O)O + methanol, CO: 0.205; 0.155
COC(=O)CNCN(C)C + methane, C ⇌ CNCN(C)C + methyl acetate, COC(C)=O: 0.209; 0.052
Fc1cnnc(NC(C2CCC(OC(F)(F)F)S2)C(F)(F)F)c1 + methane, C ⇌ CC(F)(F)F + Fc1cnnc(NCC2CCC(OC(F)(F)F)S2)c1: 0.047; -0.059
Fc1cnnc(NC(C2CCC(OC(F)(F)F)S2)C(F)(F)F)c1 + nitric acid, O[N+](=O)[O-] ⇌ O=[N+]([O-])c1c(F)cnnc1NC(C1CCC(OC(F)(F)F)S1)C(F)(F)F + water, O: -0.892; -0.800
Fc1cnnc(NC(C2CCC(OC(F)(F)F)S2)C(F)(F)F)c1 + chlorine, ClCl ⇌ Fc1cnnc(NC(C2CCC(OC(F)(F)F)S2)C(F)(F)F)c1Cl + hydrogen chloride, Cl: -1.099; -1.054
Fc1cnnc(NC(C2CCC(OC(F)(F)F)S2)C(F)(F)F)c1 + nitric acid, O[N+](=O)[O-] ⇌ O=[N+]([O-])c1nnc(NC(C2CCC(OC(F)(F)F)S2)C(F)(F)F)cc1F + water, O: -0.835; -0.762
CC(=O)O[SiH2]OCS + chlorine, ClCl ⇌ O=C(CCl)O[SiH2]OCS + hydrogen chloride, Cl: -0.973; -0.951
CC(=O)O[SiH2]OCS + chlorine, ClCl ⇌ CC(=O)O[SiH2]OC(S)Cl + hydrogen chloride, Cl: -1.216; -1.189
CC(=O)O[SiH2]OCS + methane, C ⇌ ethane, CC + O=CO[SiH2]OCS: 0.453; 0.439
CCc1ccc(C(C)(C)C)s1 + methane, C ⇌ ethane, CC + CCc1ccc(C(C)C)s1: 0.212; 0.142
CCc1ccc(C(C)(C)C)s1 + methane, C ⇌ ethane, CC + Cc1ccc(C(C)(C)C)s1: 0.117; 0.073
CCc1ccc(C(C)(C)C)s1 + nitric acid, O[N+](=O)[O-] ⇌ CCc1cc([N+](=O)[O-])c(C(C)(C)C)s1 + water, O: -1.133; -1.046
CCc1ccc(C(C)(C)C)s1 + nitric acid, O[N+](=O)[O-] ⇌ CCc1sc(C(C)(C)C)cc1[N+](=O)[O-] + water, O: -1.331; -1.247
OCc1ccc(S)cn1 + chlorine, ClCl ⇌ OCc1cc(Cl)c(S)cn1 + hydrogen chloride, Cl: -1.249; -1.234
OCc1ccc(S)cn1 + nitric acid, O[N+](=O)[O-] ⇌ O=[N+]([O-])c1cc(S)cnc1CO + water, O: -1.106; -1.026
OCc1ccc(S)cn1 + nitric acid, O[N+](=O)[O-] ⇌ O=[N+]([O-])c1nc(CO)ccc1S + water, O: -1.127; -1.046
OCc1ccc(S)cn1 + chlorine, ClCl ⇌ OCc1ccc(S)c(Cl)n1 + hydrogen chloride, Cl: -1.321; -1.288
NCNc1cccnc1 + chlorine, ClCl ⇌ NCNc1cccnc1Cl + hydrogen chloride, Cl: -1.421; -1.392
NCNc1cccnc1 + nitric acid, O[N+](=O)[O-] ⇌ NCNc1ccc([N+](=O)[O-])nc1 + water, O: -1.321; -1.264
NCNc1cccnc1 + nitric acid, O[N+](=O)[O-] ⇌ NCNc1cnccc1[N+](=O)[O-] + water, O: -1.308; -1.235
NCNc1cccnc1 + chlorine, ClCl ⇌ NCNc1ccc(Cl)nc1 + hydrogen chloride, Cl: -1.317; -1.294
CC(=O)Nc1cccc2ccc(Cl)cc12 + water, O ⇌ acetic acid, CC(=O)O + Nc1cccc2ccc(Cl)cc12: 0.005; -0.048
CC(=O)Nc1cccc2ccc(Cl)cc12 + nitric acid, O[N+](=O)[O-] ⇌ CC(=O)Nc1cccc2ccc(Cl)c([N+](=O)[O-])c12 + water, O: -0.944; -0.862
CC(=O)Nc1cccc2ccc(Cl)cc12 + nitric acid, O[N+](=O)[O-] ⇌ CC(=O)Nc1cc([N+](=O)[O-])cc2ccc(Cl)cc12 + water, O: -1.283; -1.220
CC(=O)Nc1cccc2ccc(Cl)cc12 + chlorine, ClCl ⇌ CC(=O)Nc1ccc(Cl)c2ccc(Cl)cc12 + hydrogen chloride, Cl: -1.245; -1.220